Conformers (computed, gas phase, atoms numbered as in the SMILES, hydrogens last, ±0.1 kcal/mol)

CN(C)[C@]1(Br)CCC[C@@H]([P@](C)CC#N)[C@H]1C(F)(F)F:

conformer: shape | energy above the lowest (kcal/mol)
1: C1-N2-C4-Br5 -65°; C8-C9-P10-C11 15°; C9-P10-C12-C13 54°; C9-C15-C16-F17 -151°; N2 on C4 axial; Br5 on C4 equatorial; P10 on C9 equatorial; C16 on C15 axial | 0.00
2: C1-N2-C4-Br5 -66°; C8-C9-P10-C11 23°; C9-P10-C12-C13 170°; C9-C15-C16-F17 -37°; N2 on C4 axial; Br5 on C4 equatorial; P10 on C9 equatorial; C16 on C15 axial | 1.57
3: C1-N2-C4-Br5 -65°; C8-C9-P10-C11 -85°; C9-P10-C12-C13 161°; C9-C15-C16-F17 81°; N2 on C4 axial; Br5 on C4 equatorial; P10 on C9 equatorial; C16 on C15 axial | 2.27
4: C1-N2-C4-Br5 -63°; C8-C9-P10-C11 -70°; C9-P10-C12-C13 -77°; C9-C15-C16-F17 80°; N2 on C4 axial; Br5 on C4 equatorial; P10 on C9 equatorial; C16 on C15 axial | 3.18
5: C1-N2-C4-Br5 -61°; C8-C9-P10-C11 -47°; C9-P10-C12-C13 48°; C9-C15-C16-F17 70° | 4.97

CN(C)[C@]1(Br)O[C@H]1S[C@@]1(C=O)C[C@@H]1S(C)(=O)=O:

1: C1-N2-C4-Br5 70°; O6-C7-S8-C9 164°; C7-S8-C9-C10 67°; S8-C9-C10-O11 -9°; C12-C13-S14-C15 102° | 0.00
2: C1-N2-C4-Br5 -67°; O6-C7-S8-C9 152°; C7-S8-C9-C10 54°; S8-C9-C10-O11 -62°; C12-C13-S14-C15 -149° | 1.02
3: C1-N2-C4-Br5 68°; O6-C7-S8-C9 -100°; C7-S8-C9-C10 -75°; S8-C9-C10-O11 98°; C12-C13-S14-C15 -156° | 1.94
4: C1-N2-C4-Br5 -63°; O6-C7-S8-C9 -94°; C7-S8-C9-C10 -81°; S8-C9-C10-O11 144°; C12-C13-S14-C15 7° | 2.35
5: C1-N2-C4-Br5 67°; O6-C7-S8-C9 169°; C7-S8-C9-C10 -76°; S8-C9-C10-O11 140°; C12-C13-S14-C15 6° | 3.62

CN(C)[C@]1(Br)O[C@@H]1S[C@]1(C=O)C[C@H]1S(C)(=O)=O:

1: C1-N2-C4-Br5 69°; O6-C7-S8-C9 106°; C7-S8-C9-C10 75°; S8-C9-C10-O11 -99°; C12-C13-S14-C15 -79° | 0.00
2: C1-N2-C4-Br5 68°; O6-C7-S8-C9 154°; C7-S8-C9-C10 -74°; S8-C9-C10-O11 68°; C12-C13-S14-C15 147° | 0.00
3: C1-N2-C4-Br5 69°; O6-C7-S8-C9 110°; C7-S8-C9-C10 -73°; S8-C9-C10-O11 -147°; C12-C13-S14-C15 -5° | 0.46
4: C1-N2-C4-Br5 69°; O6-C7-S8-C9 106°; C7-S8-C9-C10 73°; S8-C9-C10-O11 -99°; C12-C13-S14-C15 156° | 0.67